Bond strengths, computed (gas phase, 298.15 K, ±0.02 eV):

**CC(=O)CC(=O)NCc1ccccc1**

bond: radicals formed | bond dissociation enthalpy (eV)
C-C: C[C]=O (acetyl radical) + [CH2]C(=O)NCc1ccccc1 | 3.515
C-H: CC(=O)CC(=O)N[CH]c1ccccc1 + [H] (hydrogen atom) | 3.540
C-C: [CH2]C(C)=O + O=[C]NCc1ccccc1 | 3.609
C-N: CC(=O)CC([NH])=O + [CH2]c1ccccc1 (benzyl radical) | 3.723
C-C: [CH3] (methyl radical) + O=[C]CC(=O)NCc1ccccc1 | 3.731
C-H: CC(=O)[CH]C(=O)NCc1ccccc1 + [H] (hydrogen atom) | 3.942
C-C: [CH2]NC(=O)CC(C)=O + [c]1ccccc1 (phenyl radical) | 4.149
C-H: [CH2]C(=O)CC(=O)NCc1ccccc1 + [H] (hydrogen atom) | 4.167
C-N: CC(=O)C[C]=O + [NH]Cc1ccccc1 | 4.322
N-H: CC(=O)CC(=O)[N]Cc1ccccc1 + [H] (hydrogen atom) | 4.759
C-H: CC(=O)CC(=O)NCc1[c]cccc1 + [H] (hydrogen atom) | 4.875
C-H: CC(=O)CC(=O)NCc1c[c]ccc1 + [H] (hydrogen atom) | 4.876
C-H: CC(=O)CC(=O)NCc1cc[c]cc1 + [H] (hydrogen atom) | 4.887

**CC(=O)CC(=O)NCc1cccs1**

C-H: CC(=O)CC(=O)N[CH]c1cccs1 + [H] (hydrogen atom) | 3.497
C-C: C[C]=O (acetyl radical) + [CH2]C(=O)NCc1cccs1 | 3.522
C-N: CC(=O)CC([NH])=O + [CH2]c1cccs1 | 3.602
C-C: [CH2]C(C)=O + O=[C]NCc1cccs1 | 3.622
C-C: [CH3] (methyl radical) + O=[C]CC(=O)NCc1cccs1 | 3.738
C-H: CC(=O)[CH]C(=O)NCc1cccs1 + [H] (hydrogen atom) | 3.952
C-H: [CH2]C(=O)CC(=O)NCc1cccs1 + [H] (hydrogen atom) | 4.175
C-N: CC(=O)C[C]=O + [NH]Cc1cccs1 | 4.344
C-C: [CH2]NC(=O)CC(C)=O + [c]1cccs1 | 4.366
N-H: CC(=O)CC(=O)[N]Cc1cccs1 + [H] (hydrogen atom) | 4.774
C-H: CC(=O)CC(=O)NCc1[c]ccs1 + [H] (hydrogen atom) | 4.999
C-H: CC(=O)CC(=O)NCc1c[c]cs1 + [H] (hydrogen atom) | 5.005
C-H: CC(=O)CC(=O)NCc1cc[c]s1 + [H] (hydrogen atom) | 5.085